**Calculated geometry (gas phase, Å, at the energy minimum)**

**CP(C)[C@@H]1CC[C@H]2CC[C@@H]21, C9H17P**

Rotational constants (GHz): 1.867, 0.876, 0.664

27
C9H17P
C 1.1116 1.8577 -1.7383
H 0.9234 2.7136 -2.3858
H 0.5404 1.8815 1.5206
H -0.6714 -2.5192 -0.7486
H 1.5659 2.2230 -0.8181
H -1.0878 1.1106 -3.6976
P -0.4741 1.0128 -1.3523
H -1.6734 -0.3752 -2.9568
H 1.3502 -1.0462 1.1776
H 0.8394 -0.5249 3.4238
H 1.8127 1.1848 -2.2358
H -2.1366 -1.9599 1.5377
C -0.5736 -0.3995 1.7343
C -1.1005 -1.7444 1.2823
H -1.2818 0.3712 1.4095
C 0.6707 -0.2330 0.8968
H -0.4753 -2.5548 1.6596
H 0.9899 -0.9051 -1.1672
C -0.9212 -1.5755 -0.2658
C 1.0462 0.9620 1.8143
C 0.2015 -0.4930 -0.5310
H 2.0999 1.1570 2.0005
H -1.8686 -1.2415 -0.6940
C -0.8247 0.3053 -3.0124
C 0.2208 0.2141 2.9148
H 0.0369 -0.2328 -3.4119
H -0.3205 0.8115 3.6438

**CP(C)[C@H]1CC[C@H]2CC[C@H]2CC1, C11H21P**

Rotational constants (GHz): 1.560, 0.505, 0.450

33
C11H21P
H 0.2155 -1.7788 -2.1092
H 0.7717 2.6641 0.4312
H -2.0880 -2.8326 0.3048
H 2.1419 -0.3956 -2.2119
C -2.2393 -2.3280 1.2576
H 0.2412 1.2084 2.1840
H -3.1859 -0.1954 3.0774
C 0.0453 -0.6741 1.1731
H 1.0218 0.8723 -4.0109
H -0.4450 1.6334 -0.2917
H 2.5712 1.2601 -0.5489
P -1.8135 -0.5448 1.1168
C 0.2427 -0.9562 -1.3905
C 0.7303 1.0758 -2.9825
H -1.8885 0.9886 3.0162
H 2.4433 2.4223 -2.6829
H -0.3522 1.1999 -2.9430
C 0.5758 1.6397 0.1025
C -2.1254 -0.0629 2.8641
H -1.5457 -0.6653 3.5667
C 0.6828 0.7133 1.3163
C 1.2167 0.0917 -1.8946
H 1.7438 0.5813 1.5538
C 0.5939 -1.4975 -0.0010
H 0.2717 -1.2297 2.0914
H -3.2945 -2.4159 1.5155
H -1.6459 -2.8293 2.0254
C 1.4691 2.2130 -2.2445
H 0.9323 3.1522 -2.1152
C 1.5745 1.3085 -0.9925
H 1.6830 -1.5631 0.0975
H 0.2219 -2.5188 0.0963
H -0.7666 -0.5368 -1.3713

**CP(C)[C@@H]1CC[C@@H]2CCOCC[C@]23CCCNCO[C@H]3C1, C17H32NO2P**

Rotational constants (GHz): 0.413, 0.231, 0.178

53
C17H32NO2P
H 1.7256 -3.2557 -1.2241
H 2.1586 2.1112 2.5881
C 0.6501 0.4387 0.2183
C 1.8219 -1.7598 0.3402
H -0.2766 0.9303 0.5144
C -0.1664 -1.3022 1.8414
H -3.0322 2.8138 -2.5240
H 2.8312 -3.6272 0.0930
H 1.1603 3.8555 -0.7019
H -1.9605 -0.0018 -0.1777
C -2.1569 3.4545 -2.4374
H 1.7052 1.6643 -1.1657
H -0.2581 -2.3786 1.9694
H -2.2281 0.7323 -2.6221
C -1.3106 0.2875 -2.2311
C 1.2919 1.9591 1.9460
C 0.1440 0.5864 3.6307
N 0.1353 1.7389 2.7428
H 0.4428 -1.4828 3.8875
H 1.1182 2.8599 1.3513
H -0.9303 -0.3608 -3.0273
C 0.5896 -0.7699 3.0714
H 0.6646 4.0801 -2.3905
C 0.9543 0.8757 -1.2222
H 0.0509 -1.7572 -1.5712
C -1.1927 -2.9560 -0.3236
H -1.7437 -2.8768 0.6137
H 2.4697 -1.1926 -0.3343
H 0.7922 0.8230 4.4793
C -0.5396 -1.6053 -0.6598
C -0.2772 1.3901 -1.9789
H -2.5432 -1.1777 -1.3164
C -1.6573 -0.6049 -1.0368
H -0.0534 5.0651 -1.1000
H -0.8216 -5.0252 0.1127
C -0.2800 -4.1740 -0.2991
C 0.3173 4.0727 -1.3551
C 0.4417 -1.0726 0.4347
H -2.5042 4.4526 -2.1711
H 1.6602 -0.7425 2.8832
H -1.1879 -0.9006 1.8501
H -0.7162 1.8144 2.2084
H -1.9390 -3.1631 -1.0960
H -0.8678 0.4944 4.0296
H 0.0068 -4.4281 -1.3275
C 1.8528 -3.2031 -0.1375
O 1.6854 0.8809 1.0885
O 0.8895 -4.0396 0.4801
H 0.0550 1.7651 -2.9542
H 1.4125 0.0614 -1.7908
P -1.0371 2.8528 -1.1100
H 2.3029 -1.7059 1.3146
H -1.6503 3.5036 -3.4035

**CP(C)[C@@H]1CC[C@H]2CCOCC[C@@]23CCCNCO[C@H]3C1, C17H32NO2P**

Rotational constants (GHz): 0.387, 0.214, 0.163

53
C17H32NO2P
C 1.0269 2.0681 -0.0100
H -2.0286 -3.4806 1.4893
H 2.7896 3.9556 1.2775
C -1.3295 0.6010 2.5435
H -3.0140 -2.1508 3.0832
H -3.1912 0.0314 3.0886
H 1.3927 -3.8337 -3.0379
C 2.8294 4.2348 0.2223
C 2.1752 1.1719 -0.4685
C 1.5614 -2.3931 -1.4476
H 2.3161 1.2906 -1.5493
H -2.7872 -2.1835 0.6015
H -0.9199 4.5525 0.1050
H 3.0963 1.5199 0.0035
C -1.9474 -2.4146 1.2598
C 2.0089 -0.3172 -0.1665
H -0.3759 1.4434 -1.5285
C -0.3516 1.5681 -0.4431
C -0.6045 -2.2184 0.5371
H -1.6660 1.6371 2.4171
H 1.7716 -0.4621 0.8885
C -0.8257 0.2746 0.2413
H -1.9156 0.3002 0.2779
H -1.7066 -3.3094 -1.8902
H 2.9802 -0.7883 -0.3337
H -1.3424 -0.3134 -2.2824
H 0.2169 -4.0793 -1.7557
H -1.2882 -1.8251 3.2278
O -0.3620 0.2439 1.5934
O -0.2224 -2.6476 -3.1516
H 1.8349 -2.9442 -0.5434
C -1.4480 -2.4234 -2.4822
C -2.1663 -1.6804 2.5839
C 0.1083 4.7083 0.4267
C 0.7294 -3.3137 -2.3475
P 1.2776 3.7891 -0.6589
H -2.2016 -2.3204 -3.2630
H 3.6855 3.7503 -0.2434
H 1.0414 2.1216 1.0828
H 0.1858 -2.1301 1.2854
N -2.4804 -0.2616 2.4349
H -0.8047 0.5083 3.5019
H -2.4935 -1.0938 -1.2215
C -1.4781 -1.1729 -1.6213
H -0.4027 -3.1409 -0.0053
C -0.4645 -1.0559 -0.4653
C 0.9722 -1.0269 -1.0587
H 2.9763 5.3121 0.1481
H 0.2068 4.4081 1.4722
H -1.0889 2.3416 -0.2155
H 0.9045 -0.4546 -1.9891
H 0.3198 5.7744 0.3460
H 2.4999 -2.1707 -1.9591

**CP(C)[C@@H]1CC[C@@H]2CCS[C@H]2C1, C10H19PS**

Rotational constants (GHz): 1.394, 0.436, 0.371

31
C10H19PS
H 3.8235 -1.6079 1.1698
H 3.3050 1.5399 1.4116
S -1.6209 -1.9244 -2.0563
H 1.2373 -1.0349 -1.5737
C -1.8030 0.2018 -0.4745
C -0.7885 -0.8766 -0.8235
H -3.0467 -1.1650 0.6133
H -1.1533 0.4050 1.5624
C 1.1007 0.6338 -0.1784
H 1.9626 1.1716 -0.5889
P 1.7507 -0.3645 1.2535
H -1.9055 0.8495 -1.3551
H -0.6051 -1.4811 0.0686
C -1.2789 1.0389 0.6804
H 0.4570 2.2683 1.0988
H -3.9599 0.1413 -0.1489
H 0.3290 0.3394 -2.1784
C 2.7043 0.9539 2.1103
H -1.9917 1.8235 0.9416
C 3.1591 -1.1939 0.4118
C -3.1150 -0.5364 -0.2773
C 0.5210 -0.2638 -1.2864
H 3.3669 0.4877 2.8391
H -3.9026 -2.2883 -1.3317
H 2.0356 1.6204 2.6519
H 2.8068 -2.0192 -0.2042
H 3.7251 -0.4979 -0.2111
H -0.1209 2.3558 -0.5506
C -3.2977 -1.4059 -1.5231
H -3.7538 -0.8376 -2.3314
C 0.0590 1.6665 0.2804

**CP(C)[C@@H]1CC[C@H]2CCS[C@H]2C1, C10H19PS**

Rotational constants (GHz): 1.477, 0.423, 0.375

31
C10H19PS
P 1.1276 2.3487 1.1351
H 3.2310 1.5092 0.1294
H -1.6512 1.6695 1.0531
H 0.9254 1.1323 3.2385
H 2.3465 2.1663 3.2098
H 0.6945 -2.3134 -0.6593
H -2.3795 -0.8505 -2.8301
H 1.9327 -0.1502 -0.4826
H -1.7105 -2.3494 -3.4804
C 2.6901 2.4547 0.1737
C 0.2329 1.0054 0.2229
C -1.9595 -0.2076 0.0315
H 3.3342 3.2005 0.6388
S 0.0063 -0.9601 -2.5073
C 0.9829 -0.3079 0.0307
H -2.1666 0.2860 -0.9209
H 2.4715 2.7886 -0.8404
C -1.1179 0.7320 0.8870
H -1.5399 -3.3612 -1.3317
C -1.2600 -1.5412 -0.2224
H 2.3869 0.6071 2.3743
H -0.9527 0.2807 1.8718
H -2.9233 -0.3996 0.5083
C 0.1720 -1.3575 -0.7271
H 1.2198 -0.7333 1.0108
H -1.2271 -2.1043 0.7160
H 0.0374 1.4397 -0.7647
C -1.9572 -2.3533 -1.3092
C 1.7587 1.4637 2.6196
H -3.0307 -2.4368 -1.1327
C -1.6744 -1.6580 -2.6426